## Geometry and vibrations of CO[C@@]1(F)C[C@@H]2CC[C@@H]21, C7H11FO, computed (isolated molecules, Å, at the energy minimum)

Frequencies (harmonic, cm-1): 74, 108, 175, 189, 253, 336, 374, 383, 471, 537, 655, 733, 751, 781, 834, 877, 918, 950, 962, 965, 1034, 1062, 1096, 1123, 1130, 1173, 1182, 1194, 1208, 1228, 1240, 1251, 1264, 1285, 1291, 1320, 1367, 1468, 1481, 1485, 1502, 1505, 1522, 3036, 3060, 3076, 3084, 3112, 3112, 3126, 3134, 3143, 3147, 3159
Zero-point energy: 107.1 kcal/mol
Entropy at 298.15 K (vibrations below 60 cm^-1 counted as 60): 377.1 J/(mol K)
Rotational constants (GHz): 3.530, 1.241, 1.126

20
CO[C@@]1(F)C[C@@H]2CC[C@@H]21 C7H11FO
C 0.296 -0.740 -0.011
C -0.405 0.089 -1.073
C 0.284 0.448 0.972
H -2.133 1.865 0.761
C 2.353 -1.736 0.525
H 3.322 -1.897 0.064
H 2.473 -1.092 1.399
H -2.515 0.288 -1.754
H -2.348 -0.472 -0.170
H 0.534 2.152 -0.471
H -0.460 0.347 1.761
H -0.051 -0.037 -2.091
C -1.671 1.663 -0.205
O 1.538 -1.121 -0.463
H 1.930 -2.689 0.837
H 1.251 0.680 1.409
F -0.387 -1.859 0.436
C -0.164 1.369 -0.193
C -1.925 0.271 -0.842
H -1.924 2.470 -0.891